# Calculated tautomers (gas phase, 298.15 K, machine-learned potential, ±0.5 kcal/mol)

| tautomer A | tautomer B | ΔH (A to B) (kcal/mol) | ΔG (A to B) (kcal/mol) |
| --- | --- | --- | --- |
| Sc1ccc(C2CC2)nc1 | S=C1C=CC(C2CC2)=NC1 | 24.1 | 24.7 |